**Reaction enthalpies from bond strengths (calculated, isolated molecules, 298.15 K, bond dissociation enthalpies in kcal/mol, machine-learned potential, ±0.5 kcal/mol)**

BrC1CCNC1 + hydrogen peroxide, OO -> water, O + ON1CCC(Br)C1; broken H-N in BrC1CCNC1 92.6, O-O in hydrogen peroxide, OO 50.1; formed H-O in water, O 118.6, N-O in ON1CCC(Br)C1 59.3; ΔH 142.7 - 177.9 = -35.2 kcal/mol